# Electron affinities of radicals (calculated, isolated molecules, 298.15 K, from a machine-learned potential, ±0.5 kcal/mol)

| radical | anion | electron affinity (kcal/mol) |
| --- | --- | --- |
| C=Cc1cccc(C(=O)[CH]OC)c1 | C=Cc1cccc(C(=O)[CH-]OC)c1 | 42.0 |
| [CH2]C(=O)OCOCOCC(C)C | [CH2-]C(=O)OCOCOCC(C)C | 49.6 |
| CC(C)(C)[CH]C(=O)c1cccc(F)c1 | CC(C)(C)[CH-]C(=O)c1cccc(F)c1 | 52.3 |
| [CH2]S(=O)(=O)CC(O)CS(C)(=O)=O | [CH2-]S(=O)(=O)CC(O)CS(C)(=O)=O | 64.8 |
| CS(=O)(=O)[CH]C(O)CS(C)(=O)=O | CS(=O)(=O)[CH-]C(O)CS(C)(=O)=O | 65.9 |
| [O]C(CF)C(O)CCl | [O-]C(CF)C(O)CCl | 71.1 |
| [O]C(CCl)C(O)CF | [O-]C(CCl)C(O)CF | 71.6 |
| O=C(O)[N]C1CO1 | O=C(O)[N-]C1CO1 | 73.2 |
| CS(=O)(=O)CC([O])CS(C)(=O)=O | CS(=O)(=O)CC([O-])CS(C)(=O)=O | 78.5 |
| [O]C(=O)NC1CO1 | O=C([O-])NC1CO1 | 85.4 |